Enthalpies of isomers (computed, gas phase, 298.15 K)

C8H12ClFN2O3S (±0.3 kcal/mol)

isomer: relative enthalpy (kcal/mol)
- CS[C@@]12CC[C@@](F)(Cl)O[C@H]1NC[C@H]2[N+](=O)[O-]: 8.9
- CS[C@@]12CC[C@@](F)(Cl)O[C@H]1NC[C@@H]2[N+](=O)[O-]: 7.4
- CS[C@@]12CC[C@@](F)(Cl)O[C@@H]1NC[C@@H]2[N+](=O)[O-]: 1.3
- CS[C@@]12CC[C@@](F)(Cl)O[C@@H]1NC[C@H]2[N+](=O)[O-]: 0.0

C5H3Cl2F3N4O2 (±0.3 kcal/mol)

- O/N=C(/Cl)n1nc(CCl)nc1OC(F)(F)F: 2.2
- O/N=C(\Cl)n1nc(CCl)nc1OC(F)(F)F: 0.0

C11H20N2 (±0.6 kcal/mol)

- C1C[C@@H]2CN[C@@H]3CC[C@H]3C[C@H]2CN1: 24.7
- C(=C\[C@@H]1CCCCN1)/[C@H]1CCNC1: 21.7
- CC(C)(C)[C@@]1(C#N)CCCCCN1: 6.5
- C1C[C@@H]2CCC[C@@]23NCNC[C@H]3C1: 0.0

C5H5F6NO (±0.2 kcal/mol)

- C/N=C(/CC(F)(F)F)OC(F)(F)F: 1.2
- C/N=C(\CC(F)(F)F)OC(F)(F)F: 0.0